# Geometry (computed, gas phase, Å, at the energy minimum)

## Br/C=C/C=C/c1cccs1, C8H7BrS

Rotational constants (GHz): 4.595, 0.196, 0.188

17
Br/C=C/C=C/c1cccs1 C8H7BrS
C -2.06 -0.69 2.66
H 2.37 -0.53 -3.24
C 0.11 0.64 -0.07
H -2.19 -2.88 2.49
C 2.31 0.52 -3.00
Br 3.31 1.61 -4.15
H -1.46 1.39 2.16
H 1.59 2.08 -1.80
H -2.68 -0.51 3.52
C -1.82 -1.93 2.14
H 0.10 1.71 0.11
C -0.67 -0.14 0.86
C 1.60 1.01 -1.98
C -1.40 0.34 1.92
C 0.83 0.16 -1.10
S -0.80 -1.86 0.76
H 0.86 -0.91 -1.29

## Br/C=C\C=C/c1cccs1, C8H7BrS

Rotational constants (GHz): 3.552, 0.257, 0.240

17
Br/C=C\C=C/c1cccs1 C8H7BrS
H -0.11 -1.98 2.01
C -0.73 0.64 -0.18
C -1.77 1.52 -0.39
C 1.46 -1.53 0.61
C -1.53 2.44 -1.45
H 1.80 -0.90 -0.20
C -0.31 2.25 -2.03
S 0.55 0.96 -1.29
H 0.14 2.79 -2.84
H 3.30 -2.60 0.52
H -2.22 3.20 -1.76
C -0.75 -0.39 0.85
Br 2.03 -3.72 2.36
H -2.67 1.50 0.20
H -1.68 -0.38 1.41
C 0.16 -1.32 1.20
C 2.34 -2.48 0.98

## Br/C=C\C=C\c1cccs1, C8H7BrS

Rotational constants (GHz): 2.422, 0.277, 0.248

17
Br/C=C\C=C\c1cccs1 C8H7BrS
H -0.34 -1.76 -0.21
C 1.18 -1.79 -1.75
H 1.89 -1.17 -2.28
C -0.26 0.90 0.54
C 0.50 0.16 -0.45
H -1.05 3.67 2.24
H -2.57 1.69 3.08
C -1.81 1.65 2.32
C -1.01 2.66 1.86
S -1.49 0.17 1.51
C 0.38 -1.15 -0.74
H 0.59 2.87 0.35
H 1.77 -3.49 -2.88
C -0.12 2.23 0.85
Br -0.02 -4.34 -1.33
H 1.23 0.76 -0.99
C 1.14 -3.07 -2.11

## C#C/C=C/C=C/C1CC1, C9H10

Rotational constants (GHz): 8.290, 0.515, 0.504

19
C#C/C=C/C=C/C1CC1 C9H10
H -3.98 0.37 -1.15
H -1.73 -1.75 -0.91
H -2.96 0.28 1.09
H -3.36 -1.84 -0.11
H -2.32 0.45 -1.92
C 5.08 0.77 0.54
C 0.22 -0.13 0.26
C -2.29 0.06 0.27
C -0.91 0.57 0.44
C 1.53 0.45 0.41
H -0.83 1.62 0.72
H 2.62 -1.30 -0.02
C 2.67 -0.25 0.24
H 1.59 1.50 0.68
C 3.97 0.31 0.40
C -2.57 -1.21 -0.48
H 6.05 1.17 0.65
C -2.94 0.10 -1.10
H 0.17 -1.18 -0.01

## C#C/C=C\C=C/C1CC1, C9H10

Rotational constants (GHz): 5.435, 0.686, 0.635

19
C#C/C=C\C=C/C1CC1 C9H10
H -1.83 -1.86 -0.11
H -3.17 0.91 -0.16
H 4.74 1.61 -1.92
H -1.24 0.09 -2.00
C 2.52 0.01 0.56
H -3.92 -0.65 0.42
C 1.21 -0.23 0.38
H 1.06 0.55 -1.63
C 0.49 0.09 -0.83
C 3.36 0.63 -0.41
C -3.02 -0.06 0.29
H 0.67 -0.71 1.18
C -1.75 -0.78 -0.05
C 4.10 1.15 -1.21
C -0.82 -0.16 -1.03
H -2.09 -0.85 2.15
H 2.99 -0.27 1.50
H -1.37 0.71 1.55
C -1.93 -0.18 1.32